## Tautomers, calculated (isolated molecules, 298.15 K, ±1.7 kJ/mol)

tautomer A,tautomer B,ΔH (A to B) (kJ/mol),ΔG (A to B) (kJ/mol)
C=C(O)CCSCCO,CC(=O)CCSCCO,-51,-51
CC(O)=CCSCCO,CC(=O)CCSCCO,-34,-34
C=CCC(O)=NC=CO,C=CCC(=O)NCC=O,-67,-69
C=CCC(O)=NCC=O,C=CCC(=O)NCC=O,-64,-67
C=CC=C(O)NCC=O,C=CCC(=O)NCC=O,-83,-84
C=CC=C(O)NC=CO,C=CCC(=O)NCC=O,-113,-114